**Isomers of C15H23FN4O2S2 (computed, gas phase, 298.15 K, from a machine-learned potential, ±0.015 eV)**

isomer: ΔH relative to the lowest isomer listed (eV)
CN(CF)[C@@H](CCc1cnsn1)[C@@]1([N+](=O)[O-])CSC[C@H]2CCC[C@@H]21: 0.172
CN(CF)[C@@H](CCc1cnsn1)[C@@]1([N+](=O)[O-])CSC[C@@H]2CCC[C@H]21: 0.091
CN(CF)[C@@H](CCc1cnsn1)[C@@]1([N+](=O)[O-])CSC[C@H]2CCC[C@H]21: 0.074
CN(CF)[C@@H](CCc1cnsn1)[C@@]1([N+](=O)[O-])CSC[C@@H]2CCC[C@@H]21: 0.000